**Computed bond dissociation enthalpies of CC(=O)NC1(C(=O)Nc2cccc(C)c2)CCNC(F)C1 (gas phase, 298.15 K, some bonds left out, from a machine-learned potential, ±3 kJ/mol)**

{"bond": "C-N", "radicals_formed": "CC(=O)NC1(C([NH])=O)CCNC(F)C1 + Cc1c[c]ccc1", "bond_dissociation_enthalpy_kj_per_mol": 457}
{"bond": "C-H", "radicals_formed": "CC(=O)NC1(C(=O)Nc2cccc(C)c2)[CH]C(F)NCC1 + hydrogen atom ([H])", "bond_dissociation_enthalpy_kj_per_mol": 412}
{"bond": "C-H", "radicals_formed": "[CH2]C(=O)NC1(C(=O)Nc2cccc(C)c2)CCNC(F)C1 + hydrogen atom ([H])", "bond_dissociation_enthalpy_kj_per_mol": 412}
{"bond": "N-H", "radicals_formed": "CC(=O)NC1(C(=O)Nc2cccc(C)c2)CC[N]C(F)C1 + hydrogen atom ([H])", "bond_dissociation_enthalpy_kj_per_mol": 404}
{"bond": "C-H", "radicals_formed": "CC(=O)NC1(C(=O)Nc2cccc(C)c2)C[CH]NC(F)C1 + hydrogen atom ([H])", "bond_dissociation_enthalpy_kj_per_mol": 398}
{"bond": "C-H", "radicals_formed": "CC(=O)NC1(C(=O)Nc2cccc(C)c2)CCN[C](F)C1 + hydrogen atom ([H])", "bond_dissociation_enthalpy_kj_per_mol": 398}
{"bond": "C-N", "radicals_formed": "CC([NH])=O + Cc1cccc(NC(=O)[C]2CCNC(F)C2)c1", "bond_dissociation_enthalpy_kj_per_mol": 388}
{"bond": "C-C", "radicals_formed": "methyl radical ([CH3]) + Cc1cccc(NC(=O)C2(N[C]=O)CCNC(F)C2)c1", "bond_dissociation_enthalpy_kj_per_mol": 370}
{"bond": "C-H", "radicals_formed": "[CH2]c1cccc(NC(=O)C2(NC(C)=O)CCNC(F)C2)c1 + hydrogen atom ([H])", "bond_dissociation_enthalpy_kj_per_mol": 370}
{"bond": "C-C", "radicals_formed": "CC(=O)N[C]1CCNC(F)C1 + Cc1cccc(N[C]=O)c1", "bond_dissociation_enthalpy_kj_per_mol": 358}
{"bond": "C-N", "radicals_formed": "CC(=O)NC1([C]=O)CCNC(F)C1 + Cc1cccc([NH])c1", "bond_dissociation_enthalpy_kj_per_mol": 345}